Computed isomers (gas phase, 298.15 K, ±0.2 kcal/mol):

C8H11F3O3:

| isomer | relative enthalpy (kcal/mol) |
| --- | --- |
| C=C[C@H](O/C=C/COC)OC(F)(F)F | 0.0 |
| C=C[C@H](O/C=C\COC)OC(F)(F)F | 0.0 |

C4H8OS:

| isomer | relative enthalpy (kcal/mol) |
| --- | --- |
| C=CC[S@](C)=O | 23.6 |
| C=C(C)[S@](C)=O | 21.5 |
| COC/C=C\S | 21.2 |
| CO/C=C/CS | 17.5 |
| OC/C=C/CS | 11.5 |
| C=C[C@H](O)SC | 10.5 |
| C/C(=C/S)CO | 8.8 |
| C/C(S)=C/CO | 8.0 |
| C[C@H](O)/C=C/S | 7.3 |
| CSC/C=C\O | 7.1 |
| C=C(O)CSC | 4.4 |
| CS/C=C(/C)O | 0.0 |

C8H12O4:

| isomer | relative enthalpy (kcal/mol) |
| --- | --- |
| C=C(CO/C=C/OC)CC(=O)O | 0.3 |
| C=C(CO/C=C\OC)CC(=O)O | 0.0 |